# Bonds broken and formed (calculated, isolated molecules, 298.15 K, bond dissociation enthalpies in kJ/mol, ±2 kJ/mol)

O=C(O)Nc1ccncc1 + ammonia (N) -> Nc1ccncc1 + NC(=O)O
Broken: C-N in O=C(O)Nc1ccncc1 468.1, N-H in ammonia (N) 448.6
Formed: C-N in Nc1ccncc1 443.0, N-H in NC(=O)O 475.7
ΔH = 916.7 - 918.7 = -2.0 kJ/mol

CCN(C)[N+](=O)[O-] + water (O) -> CN(CO)[N+](=O)[O-] + methane (C)
Broken: C-C in CCN(C)[N+](=O)[O-] 347.5, O-H in water (O) 496.4
Formed: C-O in CN(CO)[N+](=O)[O-] 384.2, C-H in methane (C) 438.0
ΔH = 843.9 - 822.2 = 21.7 kJ/mol